## Deprotonation enthalpies (computed, isolated molecules, 298.15 K, ±1.8 kJ/mol)

### O=C(O)C(O)Cl

{"ion_formed": "O=C([O-])C(O)Cl", "atom": "O", "deprotonation_enthalpy_kj_per_mol": 1359}
{"ion_formed": "O=C(O)[C-](O)Cl", "atom": "C", "deprotonation_enthalpy_kj_per_mol": 1523}

### O=[N+]([O-])C(O)Cl

{"ion_formed": "O=[N+]([O-])[C-](O)Cl", "atom": "C", "deprotonation_enthalpy_kj_per_mol": 1451}

### OB(O)C(O)Cl

{"ion_formed": "[O-]B(O)C(O)Cl", "atom": "O", "deprotonation_enthalpy_kj_per_mol": 1421}